## Computed tautomers (gas phase, 298.15 K, from a machine-learned potential, ±1.9 kJ/mol)

| tautomer A | tautomer B | ΔH (A to B) (kJ/mol) | ΔG (A to B) (kJ/mol) |
| --- | --- | --- | --- |
| CC(=O)C=CC(C)c1ccc(Cl)cc1 | CC(=O)CC=C(C)c1ccc(Cl)cc1 | -4 | -7 |
| CC(O)=CC=C(C)c1ccc(Cl)cc1 | CC(=O)CC=C(C)c1ccc(Cl)cc1 | -23 | -24 |
| C=C(O)CC=C(C)c1ccc(Cl)cc1 | CC(=O)CC=C(C)c1ccc(Cl)cc1 | -47 | -51 |
| C=C(O)C=CC(C)c1ccc(Cl)cc1 | CC(=O)CC=C(C)c1ccc(Cl)cc1 | -48 | -53 |
| C=C(O)N=C(C)CCN | CC(=O)NC(C)=CCN | -85 | -90 |
| CC(=CCN)N=C(C)O | CC(=O)NC(C)=CCN | -37 | -42 |
| C=C(O)NC(C)=CCN | CC(=O)NC(C)=CCN | -118 | -116 |
| CC(=O)N=C(C)CCN | CC(=O)NC(C)=CCN | -17 | -17 |
| CC(=CN=C(C)O)C(F)F | CC(=O)NC=C(C)C(F)F | -48 | -50 |
| C=C(O)N=CC(C)C(F)F | CC(=O)NC=C(C)C(F)F | -97 | -104 |
| CC(=O)N=CC(C)C(F)F | CC(=O)NC=C(C)C(F)F | -37 | -41 |
| CC(=CN=C(C)O)P(C)C | CC(=O)NC=C(C)P(C)C | -57 | -60 |
| C=C(O)NC=C(C)P(C)C | CC(=O)NC=C(C)P(C)C | -102 | -103 |
| C=C(O)OC(C)=CCc1ccccc1 | CC(=O)OC(C)=CCc1ccccc1 | -105 | -110 |
| C=C(O)OC=C(C)c1ccc(Cl)cc1 | CC(=O)OC=C(C)c1ccc(Cl)cc1 | -108 | -110 |
| C=C(O)OC=C(C)c1cccs1 | CC(=O)OC=C(C)c1cccs1 | -111 | -111 |
| CC(=N)CC(C)(C)C | CC(N)=CC(C)(C)C | 18 | 17 |
| C=C(N)CC(C)(C)C | CC(N)=CC(C)(C)C | 3 | 2 |